Computed reaction enthalpies from bond strengths (gas phase, 298.15 K, bond dissociation enthalpies in kJ/mol, from a machine-learned potential, ±2 kJ/mol)

O=C(O)c1nc[nH]n1 + CCl → CC(=O)O + Clc1nc[nH]n1: ΔH -7 kJ/mol
  broken: C-C in O=C(O)c1nc[nH]n1 454, C-Cl in CCl 350
  formed: C-C in CC(=O)O 392, C-Cl in Clc1nc[nH]n1 419